Computed positions (Å) and forces (kcal/mol/Å, ±0.2), distorted molecules. Atoms in the order of the SMILES, hydrogens last

N=C/C=C\c1ccc(C(F)(F)F)cc1:

Energy above the relaxed shape: 12.1 kcal/mol

{"atoms": ["N", "C", "C", "C", "C", "C", "C", "C", "C", "F", "F", "F", "C", "C", "H", "H", "H", "H", "H", "H", "H", "H"],
 "positions": [[3.141, 3.2, -0.235], [2.073, 2.422, -0.116], [0.815, 2.785, -0.769], [-0.288, 2.019, -0.843], [-0.432, 0.629, -0.385], [0.564, -0.328, -0.585], [0.393, -1.635, -0.147], [-0.786, -1.998, 0.492], [-1.01, -3.411, 0.939], [0.124, -4.115, 0.982], [-1.56, -3.461, 2.158], [-1.845, -4.061, 0.114], [-1.799, -1.063, 0.681], [-1.623, 0.237, 0.236], [3.028, 3.925, -0.753], [2.081, 1.518, 0.486], [0.775, 3.785, -1.187], [-1.178, 2.461, -1.274], [1.47, -0.058, -1.11], [1.169, -2.369, -0.308], [-2.716, -1.351, 1.174], [-2.411, 0.965, 0.382]],
 "forces": [[-10.0, -188.7, 119.9], [36.8, 55.4, -22.4], [-2.5, -5.3, 2.7], [-0.5, 0.4, -0.5], [-0.1, 0.7, -0.3], [0.9, 0.2, -0.1], [-0.3, -0.6, 0.2], [0.9, -0.8, -0.1], [-0.2, -0.3, -0.1], [-0.2, 0.3, 0.1], [0.2, 0.0, 0.0], [0.1, 0.1, 0.0], [-0.4, 0.7, 0.1], [-0.8, 0.2, 0.4], [-33.0, 134.4, -100.2], [9.4, 4.3, 0.4], [0.1, -0.4, 0.1], [-0.4, -0.2, -0.1], [-0.1, 0.0, -0.1], [-0.2, 0.2, 0.1], [0.0, -0.2, -0.1], [0.4, -0.3, -0.2]]}

OC[C@@H](O)C1CCC1:

Energy above the relaxed shape: 4.4 kcal/mol

{"atoms": ["O", "C", "C", "O", "C", "C", "C", "C", "H", "H", "H", "H", "H", "H", "H", "H", "H", "H", "H", "H"],
 "positions": [[-3.141, -0.049, -1.138], [-2.077, 0.446, -0.352], [-0.753, -0.159, -0.759], [-0.588, 0.196, -2.133], [0.389, 0.346, 0.086], [0.462, -0.104, 1.563], [1.995, -0.203, 1.409], [1.791, -0.277, -0.121], [-2.832, 0.048, -2.144], [-2.299, 0.192, 0.684], [-2.002, 1.536, -0.434], [-0.822, -1.249, -0.669], [0.189, -0.252, -2.473], [0.446, 1.433, 0.009], [0.013, -1.091, 1.686], [0.064, 0.565, 2.321], [2.504, -1.033, 1.894], [2.481, 0.728, 1.694], [2.497, 0.251, -0.757], [1.707, -1.313, -0.455]],
 "forces": [[20.0, 6.2, -75.1], [0.6, -0.3, -3.3], [0.5, 0.7, 0.8], [0.2, 0.1, -0.3], [0.1, -0.1, -0.2], [0.4, 0.3, -0.1], [0.1, -0.1, 0.0], [-0.2, 0.3, 0.0], [-20.9, -6.5, 78.2], [-0.5, -0.4, 0.0], [0.2, 0.6, 0.1], [-0.2, -0.2, 0.0], [0.1, -0.1, 0.0], [0.0, 0.1, 0.0], [-0.1, -0.3, 0.0], [-0.1, 0.1, 0.1], [0.0, 0.0, 0.0], [-0.2, -0.2, 0.0], [0.1, -0.1, -0.1], [0.0, -0.1, 0.1]]}